Reaction thermochemistry, calculated (gas phase, 298.15 K, from a machine-learned potential, ±0.7 kcal/mol)

reaction: type; ΔH (kcal/mol); ΔG (kcal/mol); log10 K
N#Cc1cccc(S)n1 + chlorine, ClCl = N#Cc1cc(Cl)cc(S)n1 + hydrogen chloride, Cl: chlorination of the aromatic ring; -27.9; -27.4; 20.1
N#Cc1cccc([N+](=O)[O-])n1 + chlorine, ClCl = N#Cc1ccc(Cl)c([N+](=O)[O-])n1 + hydrogen chloride, Cl: chlorination of the aromatic ring; -22.6; -22.4; 16.4